**Bond strengths, calculated (isolated molecules, 298.15 K, machine-learned potential, ±0.5 kcal/mol)**

O=C(F)CC1CCC1:

bond	radicals formed	bond dissociation enthalpy (kcal/mol)
C-F	O=[C]CC1CCC1 + fluorine atom ([F])	121.8
C-H	O=C(F)CC1[CH]CC1 + hydrogen atom ([H])	100.6
C-H	O=C(F)CC1C[CH]C1 + hydrogen atom ([H])	100.2
C-H	O=C(F)C[C]1CCC1 + hydrogen atom ([H])	99.0
C-C	O=[C]F + [CH2]C1CCC1	96.3
C-H	O=C(F)[CH]C1CCC1 + hydrogen atom ([H])	93.0
C-C	[CH2]C(=O)F + [CH]1CCC1	87.4

COc1cnccc1OC(C)=O:

bond	radicals formed	bond dissociation enthalpy (kcal/mol)
C-H	COc1cnc[c]c1OC(C)=O + hydrogen atom ([H])	114.8
C-H	COc1cn[c]cc1OC(C)=O + hydrogen atom ([H])	108.2
C-H	COc1[c]nccc1OC(C)=O + hydrogen atom ([H])	105.9
C-O	methoxy radical (C[O]) + CC(=O)Oc1[c]cncc1	101.0
C-H	[CH2]C(=O)Oc1ccncc1OC + hydrogen atom ([H])	98.7
C-O	COc1[c]ccnc1 + CC([O])=O	98.5
C-H	[CH2]Oc1cnccc1OC(C)=O + hydrogen atom ([H])	98.1
C-C	COc1cnccc1O[C]=O + methyl radical ([CH3])	94.6
C-O	COc1cnccc1[O] + acetyl radical (C[C]=O)	76.2
C-O	methyl radical ([CH3]) + CC(=O)Oc1ccncc1[O]	64.1

CC#CC(O)CC=O:

bond	radicals formed	bond dissociation enthalpy (kcal/mol)
C-C	methyl radical ([CH3]) + [C]#CC(O)CC=O	126.0
C-C	[C]#CC + O=CC[CH]O	117.7
O-H	CC#CC([O])CC=O + hydrogen atom ([H])	108.6
C-H	CC#CC(O)[CH]C=O + hydrogen atom ([H])	93.6
C-H	[CH2]C#CC(O)CC=O + hydrogen atom ([H])	91.4
C-H	CC#CC(O)C[C]=O + hydrogen atom ([H])	89.7
C-C	[CH2]C(O)C#CC + formyl radical ([CH]=O)	85.7
C-H	CC#C[C](O)CC=O + hydrogen atom ([H])	84.2
C-O	CC#C[CH]CC=O + hydroxyl radical ([OH])	83.6
C-C	CC#C[CH]O + [CH2]C=O	68.9

C#CCC1CN1NC(C)=O:

bond	radicals formed	bond dissociation enthalpy (kcal/mol)
C-H	[C]#CCC1CN1NC(C)=O + hydrogen atom ([H])	133.2
C-C	[C]#C + [CH2]C1CN1NC(C)=O	123.2
C-H	C#CC[C]1CN1NC(C)=O + hydrogen atom ([H])	105.7
C-H	C#CCC1[CH]N1NC(C)=O + hydrogen atom ([H])	104.8
C-H	C#CCC1CN1NC([CH2])=O + hydrogen atom ([H])	99.3
N-H	C#CCC1CN1[N]C(C)=O + hydrogen atom ([H])	88.5
C-H	C#C[CH]C1CN1NC(C)=O + hydrogen atom ([H])	88.4
C-C	C#CCC1CN1N[C]=O + methyl radical ([CH3])	88.0
C-C	C#C[CH2] + CC(=O)NN1[CH]C1	86.9
C-N	C#CCC1CN1[NH] + acetyl radical (C[C]=O)	80.7
N-N	C#CCC1C[N]1 + CC([NH])=O	68.5

COc1ccc(CCC(Cl)C2CO2)cc1:

bond	radicals formed	bond dissociation enthalpy (kcal/mol)
C-H	COc1[c]cc(CCC(Cl)C2CO2)cc1 + hydrogen atom ([H])	112.4
C-H	COc1c[c]c(CCC(Cl)C2CO2)cc1 + hydrogen atom ([H])	112.3
C-C	COc1cc[c]cc1 + [CH2]CC(Cl)C1CO1	104.8
C-H	COc1ccc(CCC(Cl)C2[CH]O2)cc1 + hydrogen atom ([H])	104.5
C-H	COc1ccc(CCC(Cl)[C]2CO2)cc1 + hydrogen atom ([H])	104.4
C-O	methoxy radical (C[O]) + ClC(CCc1cc[c]cc1)C1CO1	101.7
C-H	COc1ccc(C[CH]C(Cl)C2CO2)cc1 + hydrogen atom ([H])	99.3
C-H	[CH2]Oc1ccc(CCC(Cl)C2CO2)cc1 + hydrogen atom ([H])	97.5
C-H	COc1ccc(CC[C](Cl)C2CO2)cc1 + hydrogen atom ([H])	96.1
C-C	COc1ccc(CC[CH]Cl)cc1 + [CH]1CO1	94.8
C-C	[CH2]Cc1ccc(OC)cc1 + Cl[CH]C1CO1	89.4
C-H	COc1ccc([CH]CC(Cl)C2CO2)cc1 + hydrogen atom ([H])	88.9
C-Cl	COc1ccc(CC[CH]C2CO2)cc1 + chlorine atom ([Cl])	83.2
C-C	[CH2]c1ccc(OC)cc1 + [CH2]C(Cl)C1CO1	78.7
C-O	methyl radical ([CH3]) + [O]c1ccc(CCC(Cl)C2CO2)cc1	64.0

CSCC#CCN:

bond	radicals formed	bond dissociation enthalpy (kcal/mol)
C-C	[C]#CCSC + [CH2]N	116.6
C-C	[CH2]SC + [C]#CCN	115.5
N-H	CSCC#CC[NH] + hydrogen atom ([H])	101.1
C-H	[CH2]SCC#CCN + hydrogen atom ([H])	94.4
C-H	CS[CH]C#CCN + hydrogen atom ([H])	82.1
C-H	CSCC#C[CH]N + hydrogen atom ([H])	81.2
C-S	methyl radical ([CH3]) + NCC#CC[S]	75.0
C-N	[CH2]C#CCSC + amino radical ([NH2])	73.3
C-S	C[S] + [CH2]C#CCN	60.7

FCC1CCC=CC1[SiH3]:

bond	radicals formed	bond dissociation enthalpy (kcal/mol)
C-F	fluorine atom ([F]) + [CH2]C1CCC=CC1[SiH3]	112.9
C-H	FCC1CC[C]=CC1[SiH3] + hydrogen atom ([H])	109.7
C-H	FCC1CCC=[C]C1[SiH3] + hydrogen atom ([H])	109.1
C-H	F[CH]C1CCC=CC1[SiH3] + hydrogen atom ([H])	99.4
C-H	FCC1[CH]CC=CC1[SiH3] + hydrogen atom ([H])	98.2
C-H	FC[C]1CCC=CC1[SiH3] + hydrogen atom ([H])	94.9
Si-H	FCC1CCC=CC1[SiH2] + hydrogen atom ([H])	92.0
C-C	[CH2]F + [SiH3]C1[CH]CCC=C1	88.1
C-H	FCC1C[CH]C=CC1[SiH3] + hydrogen atom ([H])	82.8
C-H	FCC1CCC=C[C]1[SiH3] + hydrogen atom ([H])	81.4
C-Si	FCC1[CH]C=CCC1 + [SiH3]	68.4

CCCN(C)C(=O)CNC(C)=O:

bond	radicals formed	bond dissociation enthalpy (kcal/mol)
N-H	CCCN(C)C(=O)C[N]C(C)=O + hydrogen atom ([H])	109.3
C-H	[CH2]CCN(C)C(=O)CNC(C)=O + hydrogen atom ([H])	101.6
C-H	C[CH]CN(C)C(=O)CNC(C)=O + hydrogen atom ([H])	98.9
C-H	[CH2]C(=O)NCC(=O)N(C)CCC + hydrogen atom ([H])	98.5
C-N	CCCN(C)C(=O)C[NH] + acetyl radical (C[C]=O)	98.0
C-N	[CH2]C(=O)N(C)CCC + CC([NH])=O	95.1
C-N	CCC[N]C + CC(=O)NC[C]=O	94.3
C-H	CC[CH]N(C)C(=O)CNC(C)=O + hydrogen atom ([H])	93.6
C-H	[CH2]N(CCC)C(=O)CNC(C)=O + hydrogen atom ([H])	92.5
C-N	[CH2]CC + C[N]C(=O)CNC(C)=O	91.7
C-C	methyl radical ([CH3]) + [CH2]CN(C)C(=O)CNC(C)=O	90.7
C-N	CCC[N]C(=O)CNC(C)=O + methyl radical ([CH3])	90.7
C-C	CCCN(C)C(=O)CN[C]=O + methyl radical ([CH3])	89.0
C-H	CCCN(C)C(=O)[CH]NC(C)=O + hydrogen atom ([H])	84.9
C-C	ethyl radical ([CH2]C) + [CH2]N(C)C(=O)CNC(C)=O	81.9
C-C	CCCN(C)[C]=O + [CH2]NC(C)=O	81.3